Computed bond lengths and angles (isolated molecules, atoms numbered as in the SMILES, hydrogens last)

**OB(O)[C@@H]1CN[C@@H](O)N[C@H](F)[C@@H]1Br**

bond: length (Å)
- O1-B2: 1.367
- B2-O3: 1.353
- B2-C4: 1.595
- C4-C5: 1.535
- C5-N6: 1.459
- N6-C7: 1.426
- C7-O8: 1.416
- C7-N9: 1.452
- N9-C10: 1.419
- C10-F11: 1.407
- C10-C12: 1.525
- C12-Br13: 1.959
- C12-C4: 1.521
- O1-H14: 0.960
- O3-H15: 0.961
- C4-H16: 1.094
- C5-H17: 1.088
- C5-H18: 1.096
- N6-H19: 1.008
- C7-H20: 1.091
- O8-H21: 0.962
- N9-H22: 1.008
- C10-H23: 1.088
- C12-H24: 1.089

angle: value (degrees)
- O1-B2-O3: 118.1
- O1-B2-C4: 113.9
- O3-B2-C4: 128.0
- B2-C4-C5: 107.5
- B2-C4-C12: 119.2
- C5-C4-C12: 109.6
- C4-C5-N6: 109.2
- C5-N6-C7: 118.4
- N6-C7-O8: 115.9
- N6-C7-N9: 110.7
- O8-C7-N9: 106.7
- C7-N9-C10: 122.6
- N9-C10-F11: 112.4
- N9-C10-C12: 112.9

**OB(O)[C@@H]1CN[C@H](O)N[C@@H](F)[C@H]1Br**

bond: length (Å)
- O1-B2: 1.361
- B2-O3: 1.362
- B2-C4: 1.586
- C4-C5: 1.541
- C5-N6: 1.452
- N6-C7: 1.429
- C7-O8: 1.403
- C7-N9: 1.464
- N9-C10: 1.424
- C10-F11: 1.398
- C10-C12: 1.522
- C12-Br13: 1.962
- C12-C4: 1.519
- O1-H14: 0.960
- O3-H15: 0.957
- C4-H16: 1.095
- C5-H17: 1.092
- C5-H18: 1.091
- N6-H19: 1.008
- C7-H20: 1.090
- O8-H21: 0.961
- N9-H22: 1.009
- C10-H23: 1.089
- C12-H24: 1.087

angle: value (degrees)
- O1-B2-O3: 118.4
- O1-B2-C4: 116.7
- O3-B2-C4: 124.8
- B2-C4-C5: 109.5
- B2-C4-C12: 109.7
- C5-C4-C12: 111.4
- C4-C5-N6: 114.6
- C5-N6-C7: 119.2
- N6-C7-O8: 113.6
- N6-C7-N9: 113.8
- O8-C7-N9: 106.1
- C7-N9-C10: 119.4
- N9-C10-F11: 112.2
- N9-C10-C12: 111.7

**OB(O)[C@@H]1CN[C@H](O)N[C@H](F)[C@@H]1Br**

bond: length (Å)
- O1-B2: 1.360
- B2-O3: 1.362
- B2-C4: 1.590
- C4-C5: 1.534
- C5-N6: 1.461
- N6-C7: 1.436
- C7-O8: 1.405
- C7-N9: 1.440
- N9-C10: 1.433
- C10-F11: 1.376
- C10-C12: 1.519
- C12-Br13: 1.954
- C12-C4: 1.529
- O1-H14: 0.960
- O3-H15: 0.957
- C4-H16: 1.100
- C5-H17: 1.091
- C5-H18: 1.092
- N6-H19: 1.009
- C7-H20: 1.101
- O8-H21: 0.960
- N9-H22: 1.010
- C10-H23: 1.100
- C12-H24: 1.087

angle: value (degrees)
- O1-B2-O3: 118.4
- O1-B2-C4: 116.6
- O3-B2-C4: 124.9
- B2-C4-C5: 114.5
- B2-C4-C12: 109.1
- C5-C4-C12: 114.6
- C4-C5-N6: 114.7
- C5-N6-C7: 117.8
- N6-C7-O8: 111.9
- N6-C7-N9: 112.3
- O8-C7-N9: 104.0
- C7-N9-C10: 115.0
- N9-C10-F11: 108.2
- N9-C10-C12: 112.6

**N#C[C@@H]1C[C@@H](OCn2ncnn2)OCN1**

bond: length (Å)
- N1#C2: 1.156
- C2-C3: 1.466
- C3-C4: 1.533
- C4-C5: 1.520
- C5-O6: 1.419
- O6-C7: 1.394
- C7-N8: 1.451
- N8:N9: 1.326
- N9:C10: 1.322
- C10:N11: 1.352
- N11:N12: 1.308
- C5-O13: 1.399
- O13-C14: 1.436
- C14-N15: 1.434
- N15-C3: 1.460
- N12:N8: 1.321
- C3-H16: 1.092
- C4-H17: 1.090
- C4-H18: 1.088
- C5-H19: 1.092
- C7-H20: 1.090
- C7-H21: 1.085
- C10-H22: 1.074
- C14-H23: 1.084
- C14-H24: 1.090
- N15-H25: 1.013

angle: value (degrees)
- N1-C2-C3: 177.3
- C2-C3-C4: 110.4
- C2-C3-N15: 110.0
- C4-C3-N15: 111.9
- C3-C4-C5: 109.1
- C4-C5-O6: 106.5
- C4-C5-O13: 111.7
- O6-C5-O13: 111.8
- C5-O6-C7: 115.2
- O6-C7-N8: 113.0
- C7-N8-N9: 122.9
- C7-N8-N12: 122.5
- N9-N8-N12: 114.2
- N8-N9-C10: 101.0

**N#C[C@@H]1C[C@H](OCn2ncnn2)OCN1**

bond: length (Å)
- N1#C2: 1.156
- C2-C3: 1.466
- C3-C4: 1.536
- C4-C5: 1.512
- C5-O6: 1.396
- O6-C7: 1.399
- C7-N8: 1.451
- N8:N9: 1.325
- N9:C10: 1.323
- C10:N11: 1.352
- N11:N12: 1.307
- C5-O13: 1.410
- O13-C14: 1.426
- C14-N15: 1.436
- N15-C3: 1.460
- N12:N8: 1.326
- C3-H16: 1.094
- C4-H17: 1.089
- C4-H18: 1.090
- C5-H19: 1.100
- C7-H20: 1.087
- C7-H21: 1.083
- C10-H22: 1.074
- C14-H23: 1.084
- C14-H24: 1.094
- N15-H25: 1.013

angle: value (degrees)
- N1-C2-C3: 178.0
- C2-C3-C4: 110.7
- C2-C3-N15: 109.9
- C4-C3-N15: 112.7
- C3-C4-C5: 107.8
- C4-C5-O6: 108.2
- C4-C5-O13: 110.7
- O6-C5-O13: 108.3
- C5-O6-C7: 114.0
- O6-C7-N8: 111.8
- C7-N8-N9: 123.6
- C7-N8-N12: 122.3
- N9-N8-N12: 113.9
- N8-N9-C10: 101.2